**Conformers (computed, isolated molecules, atoms numbered as in the SMILES, hydrogens last, ±0.4 kJ/mol)**

N#Cc1ccc(/C(=C/CC(=O)O)C2CC2)cc1

conformer	shape	energy above the lowest (kJ/mol)
1	C5-C6-C7-C8 34°; C7-C8-C9-C10 126°; C8-C9-C10-O11 3°; C9-C10-O12-H23 -179°; C6-C7-C13-C14 49°	0.0
2	C5-C6-C7-C8 -148°; C7-C8-C9-C10 111°; C8-C9-C10-O11 -112°; C9-C10-O12-H23 -178°; C6-C7-C13-C14 55°	1.3
3	C5-C6-C7-C8 -31°; C7-C8-C9-C10 148°; C8-C9-C10-O11 10°; C9-C10-O12-H23 -178°; C6-C7-C13-C14 -123°	2.0
4	C5-C6-C7-C8 37°; C7-C8-C9-C10 -92°; C8-C9-C10-O11 95°; C9-C10-O12-H23 177°; C6-C7-C13-C14 41°	2.8

N#Cc1ccc(/C(=C\CC(=O)O)C2CC2)cc1

conformer	shape	energy above the lowest (kJ/mol)
1	C5-C6-C7-C8 54°; C7-C8-C9-C10 -107°; C8-C9-C10-O11 25°; C9-C10-O12-H23 -177°; C6-C7-C13-C14 -164°	0.0
2	C5-C6-C7-C8 62°; C7-C8-C9-C10 -103°; C8-C9-C10-O11 23°; C9-C10-O12-H23 -177°; C6-C7-C13-C14 154°	1.0
3	C5-C6-C7-C8 52°; C7-C8-C9-C10 -110°; C8-C9-C10-O11 96°; C9-C10-O12-H23 177°; C6-C7-C13-C14 146°	1.6
4	C5-C6-C7-C8 61°; C7-C8-C9-C10 139°; C8-C9-C10-O11 6°; C9-C10-O12-H23 -179°; C6-C7-C13-C14 156°	4.8

N#Cc1ccc(/C(=C/CCl)C2CC2)cc1

conformer	shape	energy above the lowest (kJ/mol)
1	C5-C6-C7-C8 -147°; C7-C8-C9-Cl10 112°; C6-C7-C11-C12 123°	0.0
2	C5-C6-C7-C8 -36°; C7-C8-C9-Cl10 97°; C6-C7-C11-C12 -114°	3.6
3	C5-C6-C7-C8 30°; C7-C8-C9-Cl10 131°; C6-C7-C11-C12 -148°	9.0
4	C5-C6-C7-C8 44°; C7-C8-C9-Cl10 103°; C6-C7-C11-C12 150°	14.0